Computed conformers (gas phase, atoms numbered as in the SMILES, hydrogens last, machine-learned potential, ±0.4 kJ/mol)

C=CCCBCC(C)=O:

| conformer | shape | relative energy (kJ/mol) |
| --- | --- | --- |
| 1 | C1-C2-C3-C4 113°; C2-C3-C4-B5 -68°; C3-C4-B5-C6 159°; C4-B5-C6-C7 -5°; B5-C6-C7-C8 -93° | 0.00 |
| 2 | C1-C2-C3-C4 118°; C2-C3-C4-B5 65°; C3-C4-B5-C6 20°; C4-B5-C6-C7 -127°; B5-C6-C7-C8 -85° | 0.12 |
| 3 | C1-C2-C3-C4 -119°; C2-C3-C4-B5 174°; C3-C4-B5-C6 158°; C4-B5-C6-C7 156°; B5-C6-C7-C8 -99° | 4.90 |
| 4 | C1-C2-C3-C4 -103°; C2-C3-C4-B5 65°; C3-C4-B5-C6 -134°; C4-B5-C6-C7 96°; B5-C6-C7-C8 -94° | 5.71 |
| 5 | C1-C2-C3-C4 -106°; C2-C3-C4-B5 64°; C3-C4-B5-C6 -135°; C4-B5-C6-C7 108°; B5-C6-C7-C8 -96° | 5.72 |

COC(=O)c1nc(Sc2nnon2)[nH]c1O[C@@H](Cl)Sc1nncs1:

| conformer | shape | relative energy (kJ/mol) |
| --- | --- | --- |
| 1 | C1-O2-C3-O4 1°; O2-C3-C5-N6 13°; N6-C7-S8-C9 96°; C7-S8-C9-N10 23°; N14-C15-O16-C17 111°; hydrogen bond N14-H···N21 2.03 Å | 0.00 |
| 2 | C1-O2-C3-O4 0°; O2-C3-C5-N6 10°; N6-C7-S8-C9 131°; C7-S8-C9-N10 51°; N14-C15-O16-C17 128°; hydrogen bond N14-H···N10 2.29 Å | 12.65 |
| 3 | C1-O2-C3-O4 4°; O2-C3-C5-N6 -4°; N6-C7-S8-C9 -149°; C7-S8-C9-N10 -39°; N14-C15-O16-C17 120°; hydrogen bond N14-H···N10 2.20 Å | 15.82 |
| 4 | C1-O2-C3-O4 2°; O2-C3-C5-N6 -172°; N6-C7-S8-C9 131°; C7-S8-C9-N10 50°; N14-C15-O16-C17 115°; hydrogen bond N14-H···N10 2.29 Å | 18.67 |

C=C(S)/C=C/Br:

| conformer | shape | relative energy (kJ/mol) |
| --- | --- | --- |
| 1 | C1-C2-S3-H9 -136°; C1-C2-C4-C5 -171° | 0.00 |
| 2 | C1-C2-S3-H9 0°; C1-C2-C4-C5 180° | 0.65 |
| 3 | C1-C2-S3-H9 -147°; C1-C2-C4-C5 46° | 7.44 |
| 4 | C1-C2-S3-H9 10°; C1-C2-C4-C5 42° | 10.46 |

C=C(S)/C=C\Br:

| conformer | shape | relative energy (kJ/mol) |
| --- | --- | --- |
| 1 | C1-C2-S3-H9 -143°; C1-C2-C4-C5 53° | 0.00 |
| 2 | C1-C2-S3-H9 7°; C1-C2-C4-C5 47° | 3.24 |
| 3 | C1-C2-S3-H9 -177°; C1-C2-C4-C5 152° | 7.26 |

NCC=C=CF:

| conformer | shape | relative energy (kJ/mol) |
| --- | --- | --- |
| 1 | H7-N1-C2-C3 -62°; N1-C2-C3-C4 -117° | 0.00 |
| 2 | H7-N1-C2-C3 -175°; N1-C2-C3-C4 5° | 0.92 |
| 3 | H7-N1-C2-C3 67°; N1-C2-C3-C4 126° | 6.70 |

N#CCNC(=O)Cc1ccccc1:

| conformer | shape | relative energy (kJ/mol) |
| --- | --- | --- |
| 1 | C2-C3-N4-C5 108°; C3-N4-C5-O6 6°; N4-C5-C7-C8 9°; C5-C7-C8-C9 81° | 0.00 |
| 2 | C2-C3-N4-C5 -104°; C3-N4-C5-O6 -6°; N4-C5-C7-C8 -4°; C5-C7-C8-C9 -81° | 0.01 |
| 3 | C2-C3-N4-C5 -115°; C3-N4-C5-O6 -3°; N4-C5-C7-C8 1°; C5-C7-C8-C9 -88° | 0.07 |